Conformers, computed (gas phase, atoms numbered as in the SMILES, hydrogens last, from a machine-learned potential, ±0.4 kJ/mol):

**NC[C@H]1C[C@H](C=O)OC1=O**

| conformer | shape | relative energy (kJ/mol) |
| --- | --- | --- |
| 1 | H11-N1-C2-C3 -177°; N1-C2-C3-C4 172°; C4-C5-C6-O7 36° | 0.0 |
| 2 | H11-N1-C2-C3 -78°; N1-C2-C3-C4 -60°; C4-C5-C6-O7 -95° | 0.1 |
| 3 | H11-N1-C2-C3 -80°; N1-C2-C3-C4 -57°; C4-C5-C6-O7 92° | 0.1 |
| 4 | H11-N1-C2-C3 -65°; N1-C2-C3-C4 177°; C4-C5-C6-O7 34° | 1.8 |
| 5 | H11-N1-C2-C3 60°; N1-C2-C3-C4 -63°; C4-C5-C6-O7 34° | 2.5 |

**NC[C@H]1C[C@H](CN)C(=O)O1**

| conformer | shape | relative energy (kJ/mol) |
| --- | --- | --- |
| 1 | H11-N1-C2-C3 -75°; N1-C2-C3-C4 -56°; C4-C5-C6-N7 -62°; C5-C6-N7-H21 165° | 0.0 |
| 2 | H11-N1-C2-C3 54°; N1-C2-C3-C4 -172°; C4-C5-C6-N7 -61°; C5-C6-N7-H21 165° | 3.5 |
| 3 | H11-N1-C2-C3 -77°; N1-C2-C3-C4 -56°; C4-C5-C6-N7 177°; C5-C6-N7-H21 52° | 4.4 |
| 4 | H11-N1-C2-C3 61°; N1-C2-C3-C4 -55°; C4-C5-C6-N7 -61°; C5-C6-N7-H21 164° | 6.1 |
| 5 | H11-N1-C2-C3 166°; N1-C2-C3-C4 -56°; C4-C5-C6-N7 62°; C5-C6-N7-H21 -176° | 6.8 |

**NC[C@H]1C[C@@H](CN)C(=O)O1**

| conformer | shape | relative energy (kJ/mol) |
| --- | --- | --- |
| 1 | H11-N1-C2-C3 62°; N1-C2-C3-C4 -61°; C4-C5-C6-N7 62°; C5-C6-N7-H21 78° | 0.0 |
| 2 | H11-N1-C2-C3 -69°; N1-C2-C3-C4 -58°; C4-C5-C6-N7 -172°; C5-C6-N7-H21 179°; hydrogen bond N7-H···O9 2.30 Å | 0.3 |
| 3 | H11-N1-C2-C3 64°; N1-C2-C3-C4 178°; C4-C5-C6-N7 -172°; C5-C6-N7-H21 179° | 1.9 |
| 4 | H11-N1-C2-C3 -70°; N1-C2-C3-C4 -58°; C4-C5-C6-N7 -177°; C5-C6-N7-H21 64° | 2.4 |
| 5 | H11-N1-C2-C3 -178°; N1-C2-C3-C4 178°; C4-C5-C6-N7 -177°; C5-C6-N7-H21 -53° | 3.9 |

**NC[C@H]1C[C@@H](N)C(=O)O1**

| conformer | shape | relative energy (kJ/mol) |
| --- | --- | --- |
| 1 | H10-N1-C2-C3 -70°; N1-C2-C3-C4 -58°; C4-C5-N6-H18 58° | 0.0 |
| 2 | H10-N1-C2-C3 64°; N1-C2-C3-C4 178°; C4-C5-N6-H18 60° | 1.9 |
| 3 | H10-N1-C2-C3 65°; N1-C2-C3-C4 179°; C4-C5-N6-H18 152° | 2.6 |
| 4 | H10-N1-C2-C3 56°; N1-C2-C3-C4 -177°; C4-C5-N6-H18 176° | 3.2 |
| 5 | H10-N1-C2-C3 -55°; N1-C2-C3-C4 -60°; C4-C5-N6-H18 60° | 4.3 |

**NC[C@H]1C[C@@H](O)C(=O)O1**

| conformer | shape | relative energy (kJ/mol) |
| --- | --- | --- |
| 1 | H10-N1-C2-C3 -70°; N1-C2-C3-C4 -56°; C4-C5-O6-H18 144° | 0.0 |
| 2 | H10-N1-C2-C3 -177°; N1-C2-C3-C4 178°; C4-C5-O6-H18 145° | 0.3 |
| 3 | H10-N1-C2-C3 -62°; N1-C2-C3-C4 -177°; C4-C5-O6-H18 144° | 1.8 |
| 4 | H10-N1-C2-C3 64°; N1-C2-C3-C4 -60°; C4-C5-O6-H18 146° | 2.3 |
| 5 | H10-N1-C2-C3 -166°; N1-C2-C3-C4 65°; C4-C5-O6-H18 145° | 5.5 |

**NC[C@H]1C[C@@H](c2ccccc2)C(=O)O1**

| conformer | shape | relative energy (kJ/mol) |
| --- | --- | --- |
| 1 | H15-N1-C2-C3 -69°; N1-C2-C3-C4 -59°; C4-C5-C6-C7 -115° | 0.0 |
| 2 | H15-N1-C2-C3 -62°; N1-C2-C3-C4 -177°; C4-C5-C6-C7 -100° | 3.0 |
| 3 | H15-N1-C2-C3 64°; N1-C2-C3-C4 178°; C4-C5-C6-C7 -10° | 3.7 |
| 4 | H15-N1-C2-C3 64°; N1-C2-C3-C4 -60°; C4-C5-C6-C7 -103° | 3.9 |
| 5 | H15-N1-C2-C3 -77°; N1-C2-C3-C4 64°; C4-C5-C6-C7 -103° | 6.0 |